Effects of one substituent (computed, gas phase, 298.15 K, ±0.5 kcal/mol)

Bond dissociation enthalpy:

substituent,molecule,product,bond dissociation enthalpy (kcal/mol)
fluoro,C#CNC(=O)NF,C#CN[C]=O + [NH]F,78.7
dimethylamino,C#CNC(=O)NN(C)C,C#CN[C]=O + CN(C)[NH],79.2
acetoxy,C#CNC(=O)NOC(C)=O,C#CN[C]=O + CC(=O)O[NH],81.4
H,C#CNC(N)=O,C#CN[C]=O + [NH2],102.4
trimethylsilyl,C#CNC(=O)N[Si](C)(C)C,C#CN[C]=O + C[Si](C)(C)[NH],111.0

substituent,molecule,product,bond dissociation enthalpy (kcal/mol)
amino,Nc1cocc1S,Nc1co[c]c1S + [H],120.2
ethyl,CCc1cocc1S,CCc1co[c]c1S + [H],120.4
aminomethyl,NCc1cocc1S,NCc1co[c]c1S + [H],120.6
hydroxymethyl,OCc1cocc1S,OCc1co[c]c1S + [H],120.8
carboxy,O=C(O)c1cocc1S,O=C(O)c1co[c]c1S + [H],121.7

Imine formation with methylamine with CN:

substituent,molecule,product,reaction enthalpy (kcal/mol)
phenyl,O=C(Cc1ccccc1)CP(=O)(O)O,CN=C(Cc1ccccc1)CP(=O)(O)O + O,-3.2
H,CC(=O)CP(=O)(O)O,CN=C(C)CP(=O)(O)O + O,-3.0
tert-butyl,CC(C)(C)CC(=O)CP(=O)(O)O,CN=C(CC(C)(C)C)CP(=O)(O)O + O,-2.7
methylthio,CSCC(=O)CP(=O)(O)O,CN=C(CSC)CP(=O)(O)O + O,-2.6
acetamido,CC(=O)NCC(=O)CP(=O)(O)O,CN=C(CNC(C)=O)CP(=O)(O)O + O,-0.3